# Reaction enthalpies from bond strengths (calculated, gas phase, 298.15 K, bond dissociation enthalpies in kcal/mol, ±0.6 kcal/mol)

CS(=O)(=O)c1nc2ccc(CN)cc2[nH]1 + N -> NCN + CS(=O)(=O)c1nc2ccccc2[nH]1: ΔH 8.2 kcal/mol
  broken: C-C in CS(=O)(=O)c1nc2ccc(CN)cc2[nH]1 96.2, N-H in N 107.2
  formed: C-N in NCN 81.9, C-H in CS(=O)(=O)c1nc2ccccc2[nH]1 113.3